**Conformers (calculated, isolated molecules, atoms numbered as in the SMILES, hydrogens last, ±0.1 kcal/mol)**

CO[C@@H]1CCN(S)C(=O)C1

conformer	shape	energy above the lowest (kcal/mol)
1	C1-O2-C3-C4 -166°; C5-N6-S7-H19 -161°	0.00
2	C1-O2-C3-C4 -71°; C5-N6-S7-H19 -161°	0.33
3	C1-O2-C3-C4 -169°; C5-N6-S7-H19 165°	0.51
4	C1-O2-C3-C4 -78°; C5-N6-S7-H19 -106°	1.01
5	C1-O2-C3-C4 62°; C5-N6-S7-H19 162°	2.93

COCCOCOCBr

conformer	shape	energy above the lowest (kcal/mol)
1	C1-O2-C3-C4 -99°; O2-C3-C4-O5 67°; C3-C4-O5-C6 -164°; C4-O5-C6-O7 67°; O5-C6-O7-C8 53°	0.00
2	C1-O2-C3-C4 -89°; O2-C3-C4-O5 72°; C3-C4-O5-C6 -172°; C4-O5-C6-O7 -68°; O5-C6-O7-C8 -62°	0.55
3	C1-O2-C3-C4 166°; O2-C3-C4-O5 -81°; C3-C4-O5-C6 60°; C4-O5-C6-O7 -88°; O5-C6-O7-C8 -65°	0.81
4	C1-O2-C3-C4 -74°; O2-C3-C4-O5 -68°; C3-C4-O5-C6 88°; C4-O5-C6-O7 70°; O5-C6-O7-C8 63°	0.85
5	C1-O2-C3-C4 84°; O2-C3-C4-O5 180°; C3-C4-O5-C6 178°; C4-O5-C6-O7 69°; O5-C6-O7-C8 63°	1.42

C=C(C)/C=C/C=C\O

conformer	shape	energy above the lowest (kcal/mol)
1	C1-C2-C4-C5 -180°; C4-C5-C6-C7 -180°; C6-C7-O8-H18 0°	0.00
2	C1-C2-C4-C5 180°; C4-C5-C6-C7 -180°; C6-C7-O8-H18 -180°	0.30
3	C1-C2-C4-C5 -179°; C4-C5-C6-C7 39°; C6-C7-O8-H18 5°	1.22
4	C1-C2-C4-C5 35°; C4-C5-C6-C7 -177°; C6-C7-O8-H18 3°	3.06
5	C1-C2-C4-C5 -32°; C4-C5-C6-C7 180°; C6-C7-O8-H18 180°	3.54

C=C(C)/C=C\C=C/O

conformer	shape	energy above the lowest (kcal/mol)
1	C1-C2-C4-C5 -180°; C4-C5-C6-C7 -179°; C6-C7-O8-H18 1°	0.00
2	C1-C2-C4-C5 -43°; C4-C5-C6-C7 172°; C6-C7-O8-H18 -3°	0.36
3	C1-C2-C4-C5 180°; C4-C5-C6-C7 -180°; C6-C7-O8-H18 -179°	0.46
4	C1-C2-C4-C5 -160°; C4-C5-C6-C7 50°; C6-C7-O8-H18 0°	0.63

CN(C)C[N+](=O)[O-]

conformer	shape	energy above the lowest (kcal/mol)
1	C1-N2-C4-N5 -66°; N2-C4-N5-O6 87°	0.00
2	C1-N2-C4-N5 157°; N2-C4-N5-O6 99°	4.32

CC(C)CNC(=O)OCC#N

conformer	shape	energy above the lowest (kcal/mol)
1	C1-C2-C4-N5 -62°; C2-C4-N5-C6 -81°; C4-N5-C6-O7 -6°; N5-C6-O8-C9 -177°; C6-O8-C9-C10 83°	0.00
2	C1-C2-C4-N5 62°; C2-C4-N5-C6 81°; C4-N5-C6-O7 4°; N5-C6-O8-C9 -176°; C6-O8-C9-C10 83°	0.18
3	C1-C2-C4-N5 -63°; C2-C4-N5-C6 99°; C4-N5-C6-O7 2°; N5-C6-O8-C9 175°; C6-O8-C9-C10 -82°	0.24
4	C1-C2-C4-N5 -61°; C2-C4-N5-C6 102°; C4-N5-C6-O7 3°; N5-C6-O8-C9 -176°; C6-O8-C9-C10 82°	0.24
5	C1-C2-C4-N5 62°; C2-C4-N5-C6 81°; C4-N5-C6-O7 5°; N5-C6-O8-C9 -179°; C6-O8-C9-C10 180°	0.26